Computed geometry (gas phase, Å, at the energy minimum)

21
C6H11NO3
O 3.192 1.969 -2.119
H -2.723 -0.324 2.328
H -0.135 -0.285 -1.468
N -1.225 -0.846 0.948
C 1.497 0.931 -0.761
H 1.215 0.979 1.352
H 2.272 0.197 -2.608
O 2.115 1.471 0.191
C -0.157 -0.081 0.681
C -1.981 -1.432 -0.139
O 0.427 0.469 1.727
H -1.329 -2.000 -0.799
C 2.045 1.167 -2.155
H 3.326 2.168 -1.181
H -2.032 -1.945 2.521
H 1.266 1.640 -2.760
H -2.715 -2.111 0.286
H -2.503 -0.672 -0.723
C 0.344 0.137 -0.602
H -1.096 -0.521 3.001
C -1.803 -0.909 2.279
SMILES: CN(C)/C(O)=C/C(=O)CO

21
C6H11NO3
O -1.631 0.426 -0.624
H 2.624 2.231 0.923
H 0.906 0.213 -1.628
H -0.224 -2.221 0.738
C 1.638 1.864 1.208
C 0.790 -0.405 0.861
H -3.226 -0.303 -1.492
C -2.296 -1.825 -0.873
O -3.388 -1.258 -1.538
C 1.029 1.120 -1.043
H 1.656 1.544 2.245
H 0.923 2.684 1.117
N 1.233 0.766 0.346
O 1.465 -0.857 1.950
C -0.216 -1.198 0.390
H 1.919 1.650 -1.385
C -1.348 -0.744 -0.375
H 0.148 1.742 -1.182
H -2.628 -2.420 -0.017
H -1.739 -2.491 -1.539
H 2.364 -0.515 1.917
SMILES: CN(C)/C(O)=C\C(=O)CO

31
C13H14N2O2
H 1.113 0.970 -0.001
H 4.061 -0.549 2.516
C -2.103 -0.344 -2.788
N -2.870 2.380 -4.854
H -2.526 1.316 0.676
H 4.466 0.870 1.525
C -2.636 1.596 -1.445
C -0.390 -0.806 1.414
C -1.750 -1.260 0.887
C -2.045 -0.491 -0.373
C -2.478 0.997 -2.697
H 3.813 -1.777 0.702
C -2.697 1.762 -3.890
H -1.749 -2.329 0.682
H -2.928 2.634 -1.382
C 3.676 0.371 2.087
H 0.586 -2.511 0.479
H 2.502 1.989 0.427
C 2.054 -1.161 1.078
C 0.750 -1.537 0.913
H 1.197 1.685 1.610
H 3.368 1.024 2.905
N 2.531 0.093 1.236
C 1.787 1.256 0.802
O 2.987 -2.146 1.030
C -2.418 0.853 -0.295
O -0.339 0.142 2.191
H -1.596 -2.115 -1.700
H -1.984 -0.801 -3.759
H -2.492 -1.038 1.652
C -1.889 -1.076 -1.629
SMILES: CN(C)/C(O)=C\C(=O)Cc1ccc(C#N)cc1

22
C6H12N2O2
H 1.385 -2.567 -0.471
H 0.061 0.008 1.536
H 0.946 1.133 3.271
H 1.139 4.017 1.627
C -0.321 1.039 -0.334
H 1.047 -1.716 -1.994
H -0.783 -0.115 -2.054
C 0.631 2.057 1.661
N -0.384 -1.456 -0.445
H -2.223 -2.443 -0.498
C 0.984 -1.648 -0.897
H 0.434 3.327 0.140
C 0.122 0.954 1.020
O 1.065 2.025 2.935
N 0.749 3.259 1.103
H -1.248 -2.674 -1.964
C -0.915 -0.210 -0.966
H -0.806 -3.498 -0.457
O -0.291 2.075 -1.016
H 1.604 -0.816 -0.568
H -1.989 -0.179 -0.764
C -1.208 -2.574 -0.868
SMILES: CN(C)CC(=O)/C=C(\N)O

20
C6H10BrNO2
C -0.055 -1.755 0.230
H -2.138 2.503 -0.350
H -1.079 -1.497 0.032
H 0.176 0.154 -1.803
H 2.106 -2.558 0.596
C -1.298 2.278 0.305
C 0.895 -0.739 0.607
H -1.086 1.342 -2.130
H 0.528 1.885 -1.625
C 0.415 0.687 0.766
H -0.592 3.121 0.263
C 0.396 -3.032 0.124
Br -0.752 -4.432 -0.370
C -0.240 1.110 -1.487
O 1.627 -3.411 0.340
H 1.288 1.344 0.638
N -0.689 1.025 -0.107
H 0.083 0.784 1.804
O 2.086 -0.997 0.842
H -1.669 2.188 1.324
SMILES: CN(C)CC(=O)/C=C(\O)Br